Deprotonation enthalpies of CC(=O)c1cccc(C=CCF)c1 (computed, isolated molecules, 298.15 K, from a machine-learned potential, ±2 kJ/mol)

| ion formed | atom | deprotonation enthalpy (kJ/mol) |
| --- | --- | --- |
| [CH2-]C(=O)c1cccc(C=CCF)c1 | C | 1501 |